Calculated enthalpies of homolysis (gas phase, 298.15 K, some bonds left out, from a machine-learned potential, ±1.8 kJ/mol)

**O=C(Br)C[N+](=O)[O-]**

bond,radicals formed,enthalpy of homolysis (kJ/mol)
C-Br,O=[C]C[N+](=O)[O-] + bromine atom ([Br]),281.9
C-H,O=C(Br)[CH][N+](=O)[O-] + hydrogen atom ([H]),412.5
C-N,[CH2]C(=O)Br + O=[N+][O-],204.3

**O=C(Br)C[SiH3]**

bond,radicals formed,enthalpy of homolysis (kJ/mol)
C-Br,O=[C]C[SiH3] + bromine atom ([Br]),289.7
C-Si,[CH2]C(=O)Br + [SiH3],349.3
C-H,O=C(Br)[CH][SiH3] + hydrogen atom ([H]),402.2
Si-H,O=C(Br)C[SiH2] + hydrogen atom ([H]),386.4